Bond dissociation enthalpies of C#CC(O)C(C)=O, calculated (gas phase, 298.15 K, ±1.8 kJ/mol):

bond	radicals formed	bond dissociation enthalpy (kJ/mol)
C-C	[C]#C + CC(=O)[CH]O	430
C-O	C#C[CH]C(C)=O + [OH]	327
C-C	C#C[CH]O + C[C]=O	287
C-C	C#CC(O)[C]=O + [CH3]	371
C-H	[C]#CC(O)C(C)=O + [H]	557
C-H	C#C[C](O)C(C)=O + [H]	304
O-H	C#CC([O])C(C)=O + [H]	454
C-H	C#CC(O)C([CH2])=O + [H]	403